Conformers of NCc1ccc(C(=O)N2COC[C@@H]3CCCCC[C@H]32)cn1 (computed, gas phase, atoms numbered as in the SMILES, hydrogens last, machine-learned potential, ±0.4 kJ/mol):

conformer: shape, ΔE (kJ/mol)
1: H22-N1-C2-C3 -169°; N1-C2-C3-C4 -130°; C5-C6-C7-O8 38°; C6-C7-N9-C10 11°, 0.00
2: H22-N1-C2-C3 -63°; N1-C2-C3-C4 134°; C5-C6-C7-O8 40°; C6-C7-N9-C10 4°, 1.34
3: H22-N1-C2-C3 -62°; N1-C2-C3-C4 122°; C5-C6-C7-O8 139°; C6-C7-N9-C10 -39°, 8.32
4: H22-N1-C2-C3 -53°; N1-C2-C3-C4 -127°; C5-C6-C7-O8 135°; C6-C7-N9-C10 -36°, 8.60
5: H22-N1-C2-C3 54°; N1-C2-C3-C4 123°; C5-C6-C7-O8 137°; C6-C7-N9-C10 -39°, 10.61